Calculated enthalpies of homolysis of CS(=O)CC(=S)S(C)(=O)=O (gas phase, 298.15 K, ±0.5 kcal/mol):

bond	radicals formed	enthalpy of homolysis (kcal/mol)
C-S	methyl radical, [CH3] + CS(=O)(=O)C(=S)C[S]=O	54.5
C-S	C[S]=O + [CH2]C(=S)S(C)(=O)=O	33.7
C-C	[CH2]S(C)=O + CS(=O)(=O)[C]=S	84.9
C-S	CS(=O)C[C]=S + C[S](=O)=O	59.3
C-S	CS(=O)CC(=S)[S](=O)=O + methyl radical, [CH3]	72.2
C-H	[CH2]S(=O)CC(=S)S(C)(=O)=O + hydrogen atom, [H]	102.0
C-H	CS(=O)[CH]C(=S)S(C)(=O)=O + hydrogen atom, [H]	83.4
C-H	[CH2]S(=O)(=O)C(=S)CS(C)=O + hydrogen atom, [H]	104.0